# Vibrations (calculated, isolated molecules, harmonic)

## C=C[C@@]1(Oc2ccnnn2)CNC[C@@](C#N)(SCC(C)(C)C)C1, C16H23N5OS

Harmonic vibrations (cm^-1): 8, 28, 34, 51, 57, 68, 78, 104, 134, 148, 154, 168, 175, 183, 215, 224, 232, 264, 279, 285, 294, 302, 322, 337, 356, 371, 380, 398, 406, 410, 420, 457, 465, 515, 525, 558, 577, 608, 654, 673, 691, 715, 748, 761, 785, 788, 796, 861, 870, 883, 892, 930, 939, 941, 954, 957, 959, 965, 966, 1003, 1010, 1011, 1026, 1037, 1048, 1051, 1054, 1055, 1083, 1110, 1152, 1164, 1168, 1180, 1191, 1224, 1231, 1272, 1288, 1291, 1316, 1318, 1321, 1330, 1332, 1356, 1363, 1380, 1402, 1403, 1407, 1431, 1457, 1460, 1473, 1480, 1483, 1486, 1490, 1493, 1496, 1503, 1511, 1515, 1524, 1578, 1613, 1689, 2270, 3024, 3026, 3032, 3036, 3042, 3044, 3056, 3095, 3100, 3103, 3104, 3106, 3110, 3114, 3115, 3121, 3144, 3157, 3188, 3205, 3224, 3245, 3524
Zero-point energy: 238.4 kcal/mol
Entropy at 298.15 K (vibrations below 60 cm^-1 counted as 60): 670.5 J/(mol K)
Rotational constants (GHz): 0.508, 0.126, 0.113

## C=C[C@@]1(Oc2ccnnn2)CNC[C@](C#N)(SCC(C)(C)C)C1, C16H23N5OS

Harmonic vibrations (cm^-1): 11, 29, 33, 40, 57, 69, 73, 102, 118, 135, 158, 170, 178, 199, 222, 226, 236, 266, 278, 279, 300, 314, 318, 334, 345, 361, 366, 388, 401, 408, 419, 464, 487, 516, 550, 562, 570, 604, 632, 671, 711, 732, 747, 762, 789, 794, 809, 859, 868, 889, 896, 925, 936, 940, 954, 956, 957, 966, 978, 1004, 1014, 1016, 1017, 1038, 1041, 1044, 1053, 1054, 1078, 1086, 1132, 1161, 1167, 1182, 1208, 1229, 1237, 1264, 1288, 1292, 1314, 1318, 1322, 1341, 1346, 1356, 1358, 1374, 1384, 1404, 1408, 1432, 1452, 1454, 1477, 1484, 1486, 1490, 1491, 1492, 1502, 1507, 1512, 1514, 1523, 1582, 1613, 1681, 2272, 3025, 3027, 3032, 3035, 3046, 3047, 3050, 3093, 3101, 3104, 3105, 3106, 3110, 3117, 3120, 3122, 3130, 3152, 3196, 3205, 3228, 3243, 3516
Zero-point energy: 238.4 kcal/mol
Entropy at 298.15 K (vibrations below 60 cm^-1 counted as 60): 672.1 J/(mol K)
Rotational constants (GHz): 0.451, 0.123, 0.111

## C[S@@](=O)[C@H]1C=C[C@@H]([Si](C)(C)C)C=C1, C10H18OSSi

Harmonic vibrations (cm^-1): 28, 45, 50, 102, 108, 146, 158, 160, 168, 181, 192, 208, 213, 230, 264, 271, 296, 334, 359, 445, 481, 554, 587, 598, 651, 678, 694, 697, 701, 728, 753, 767, 797, 832, 863, 864, 875, 896, 921, 943, 960, 993, 994, 1004, 1012, 1095, 1106, 1119, 1181, 1202, 1223, 1288, 1289, 1296, 1325, 1335, 1354, 1406, 1437, 1455, 1456, 1458, 1462, 1468, 1471, 1472, 1477, 1660, 1709, 2989, 3026, 3027, 3027, 3030, 3042, 3108, 3109, 3111, 3112, 3113, 3120, 3148, 3156, 3159, 3163, 3183, 3200
Zero-point energy: 160.6 kcal/mol
Entropy at 298.15 K (vibrations below 60 cm^-1 counted as 60): 542.6 J/(mol K)
Rotational constants (GHz): 1.126, 0.365, 0.362

## C[S@@](=O)[C@H]1C=C[C@H]([Si](C)(C)C)C=C1, C10H18OSSi

Harmonic vibrations (cm^-1): 25, 36, 68, 91, 96, 134, 152, 153, 168, 176, 191, 204, 211, 225, 258, 279, 315, 343, 389, 419, 477, 565, 584, 601, 643, 680, 688, 700, 701, 730, 753, 769, 793, 826, 864, 865, 875, 897, 915, 950, 969, 990, 998, 1004, 1018, 1103, 1106, 1115, 1178, 1207, 1228, 1287, 1288, 1295, 1327, 1329, 1343, 1403, 1437, 1454, 1456, 1461, 1461, 1464, 1468, 1472, 1478, 1662, 1712, 3004, 3011, 3027, 3027, 3029, 3046, 3108, 3110, 3112, 3113, 3114, 3116, 3151, 3154, 3157, 3160, 3172, 3186
Zero-point energy: 160.6 kcal/mol
Entropy at 298.15 K (vibrations below 60 cm^-1 counted as 60): 545.1 J/(mol K)
Rotational constants (GHz): 1.474, 0.308, 0.299

## O=C1CC[C@@H](Br)C[C@H]1F, C6H8BrFO

Harmonic vibrations (cm^-1): 70, 132, 171, 195, 250, 282, 367, 387, 436, 469, 592, 670, 747, 770, 868, 904, 934, 997, 1063, 1087, 1109, 1132, 1146, 1180, 1209, 1264, 1278, 1302, 1338, 1355, 1367, 1387, 1408, 1477, 1496, 1511, 1803, 3026, 3036, 3054, 3058, 3084, 3116, 3125, 3128
Zero-point energy: 84.0 kcal/mol
Entropy at 298.15 K (vibrations below 60 cm^-1 counted as 60): 390.5 J/(mol K)
Rotational constants (GHz): 2.475, 0.558, 0.477